**Proton affinities of CCNS(=O)(=O)CSC, calculated (isolated molecules, 298.15 K, from a machine-learned potential, ±2 kJ/mol)**

ion formed: atom | proton affinity (kJ/mol)
CCNS(=O)(=[OH+])CSC: O | 825
CCNS(=O)(=O)C[SH+]C: S | 822